# Reaction enthalpies from bond strengths (computed, gas phase, 298.15 K, bond dissociation enthalpies in kJ/mol, ±2 kJ/mol)

CC(=O)CSCCC#N + N → N#CN + CCSCC(C)=O: ΔH 36.5 kJ/mol
  broken: C-C in CC(=O)CSCCC#N 497.2, N-H in N 448.6
  formed: C-N in N#CN 489.3, C-H in CCSCC(C)=O 420.0

CC(=O)CSCCN + Br → NCBr + CSCC(C)=O: ΔH 4.3 kJ/mol
  broken: C-C in CC(=O)CSCCN 320.3, Br-H in Br 364.7
  formed: C-Br in NCBr 285.1, C-H in CSCC(C)=O 395.6